A distorted molecule, computed positions (bohr) and forces (hartree/bohr, ±0.00018). Atoms in the order of the SMILES, hydrogens last

# N=C(CC1CC1)c1ccc(F)cc1

Energy above the relaxed shape: 0.0615 hartree

N1: at (2.548, 1.975, 1.643); force (0.0581, 0.0194, -0.0101)
C2: at (0.918, 0.535, 0.700); force (-0.0201, -0.0047, 0.0051)
C3: at (1.384, -1.303, -1.434); force (0.0220, -0.0563, 0.0706)
C4: at (4.070, -1.542, -2.276); force (-0.0166, 0.0154, -0.0343)
C5: at (4.756, -2.178, -5.028); force (-0.0565, -0.0114, 0.0101)
C6: at (5.189, 0.339, -4.107); force (-0.0139, 0.0356, 0.0167)
C7: at (-1.668, 0.762, 1.912); force (0.0240, -0.0508, -0.0632)
C8: at (-3.601, -0.736, 0.991); force (-0.0007, 0.0104, -0.0130)
C9: at (-6.101, -0.495, 1.870); force (0.0529, -0.0486, -0.0481)
C10: at (-6.378, 0.920, 3.824); force (-0.0287, 0.0765, 0.0886)
F11: at (-8.829, 1.140, 4.878); force (0.0413, -0.0004, -0.0101)
C12: at (-4.345, 2.415, 4.861); force (-0.1004, 0.0361, 0.0557)
C13: at (-2.061, 2.400, 3.814); force (0.0013, 0.0026, 0.0201)
H14: at (4.311, 1.850, 0.652); force (-0.0315, -0.0014, 0.0181)
H15: at (0.647, -3.268, -0.680); force (0.0155, 0.0339, -0.0151)
H16: at (0.226, -0.878, -2.858); force (-0.0472, 0.0178, -0.0627)
H17: at (5.255, -2.162, -0.880); force (0.0320, -0.0180, 0.0296)
H18: at (3.004, -2.425, -6.120); force (0.0162, -0.0022, -0.0020)
H19: at (6.206, -3.460, -5.311); force (0.0249, -0.0202, -0.0080)
H20: at (3.829, 1.768, -4.657); force (0.0051, 0.0018, -0.0043)
H21: at (7.028, 1.053, -3.709); force (0.0111, 0.0012, -0.0013)
H22: at (-3.219, -1.938, -0.607); force (-0.0020, -0.0041, 0.0010)
H23: at (-7.411, -1.781, 1.227); force (-0.0341, -0.0180, -0.0153)
H24: at (-5.028, 3.834, 6.493); force (0.0234, -0.0370, -0.0379)
H25: at (-0.548, 3.373, 4.588); force (0.0239, 0.0223, 0.0096)